## Computed bond strengths of CN(C)c1cnccc1Cl (isolated molecules, 298.15 K, machine-learned potential, ±2 kJ/mol)

bond,radicals formed,bond dissociation enthalpy (kJ/mol)
C-H,CN(C)c1cnc[c]c1Cl + hydrogen atom ([H]),477.0
C-H,CN(C)c1cn[c]cc1Cl + hydrogen atom ([H]),452.2
C-H,CN(C)c1[c]nccc1Cl + hydrogen atom ([H]),441.7
C-N,C[N]C + Clc1[c]cncc1,396.6
C-Cl,CN(C)c1[c]ccnc1 + chlorine atom ([Cl]),389.5
C-H,[CH2]N(C)c1cnccc1Cl + hydrogen atom ([H]),385.0
C-N,methyl radical ([CH3]) + C[N]c1cnccc1Cl,293.3